Isomers of C11H19N, calculated (isolated molecules, 298.15 K, ±0.01 eV):

| isomer | ΔH relative to the lowest isomer listed (eV) |
| --- | --- |
| C1C[C@@H]2CN[C@@H]3CC[C@@H]3C[C@@H]2C1 | 0.000 |
| C1C[C@@H]2CN[C@@H]3CC[C@H]3C[C@@H]2C1 | 0.148 |
| C1C[C@@H]2CN[C@@H]3CC[C@H]3C[C@H]2C1 | 0.029 |
| C1C[C@@H]2CN[C@@H]3CC[C@@H]3C[C@H]2C1 | 0.063 |